# Bond strengths (calculated, gas phase, 298.15 K, some bonds left out, ±0.5 kcal/mol)

## O=CC1CCC(c2ccco2)C1

| bond | radicals formed | bond dissociation enthalpy (kcal/mol) |
| --- | --- | --- |
| C-C | [CH]=O + [CH]1CCC(c2ccco2)C1 | 81.0 |
| C-H | O=CC1CC[C](c2ccco2)C1 + [H] | 82.3 |
| C-H | O=C[C]1CCC(c2ccco2)C1 + [H] | 85.9 |
| C-H | O=[C]C1CCC(c2ccco2)C1 + [H] | 89.5 |
| C-H | O=CC1[CH]CC(c2ccco2)C1 + [H] | 96.6 |
| C-H | O=CC1C[CH]C(c2ccco2)C1 + [H] | 97.6 |
| C-H | O=CC1[CH]C(c2ccco2)CC1 + [H] | 97.8 |
| C-C | O=CC1C[CH]CC1 + [c]1ccco1 | 109.8 |
| C-H | O=CC1CCC(c2cc[c]o2)C1 + [H] | 119.5 |
| C-H | O=CC1CCC(c2c[c]co2)C1 + [H] | 119.7 |
| C-H | O=CC1CCC(c2[c]cco2)C1 + [H] | 119.8 |

## C#Cc1cnccc1Cl

| bond | radicals formed | bond dissociation enthalpy (kcal/mol) |
| --- | --- | --- |
| C-Cl | C#Cc1[c]ccnc1 + [Cl] | 96.5 |
| C-H | C#Cc1cn[c]cc1Cl + [H] | 108.1 |
| C-H | C#Cc1[c]nccc1Cl + [H] | 108.5 |
| C-H | C#Cc1cnc[c]c1Cl + [H] | 115.0 |
| C-H | [C]#Cc1cnccc1Cl + [H] | 132.1 |
| C-C | [C]#C + Clc1[c]cncc1 | 140.7 |

## C#CCC=CCBr

| bond | radicals formed | bond dissociation enthalpy (kcal/mol) |
| --- | --- | --- |
| C-Br | C#CCC=C[CH2] + [Br] | 56.7 |
| C-H | C#C[CH]C=CCBr + [H] | 78.3 |
| C-H | C#CCC=C[CH]Br + [H] | 85.6 |
| C-C | C#C[CH2] + [CH]=CCBr | 90.5 |
| C-C | [CH]=CCC#C + [CH2]Br | 102.0 |
| C-H | C#CCC=[C]CBr + [H] | 108.3 |
| C-C | [C]#C + [CH2]C=CCBr | 109.2 |
| C-H | C#CC[C]=CCBr + [H] | 110.2 |
| C-H | [C]#CCC=CCBr + [H] | 133.5 |

## CSCC(=O)ON=CB(O)O

| bond | radicals formed | bond dissociation enthalpy (kcal/mol) |
| --- | --- | --- |
| N-O | CSCC([O])=O + [N]=CB(O)O | 47.8 |
| C-S | C[S] + [CH2]C(=O)ON=CB(O)O | 68.2 |
| C-O | CSC[C]=O + [O]N=CB(O)O | 69.3 |
| C-S | [CH3] + O=C(C[S])ON=CB(O)O | 75.4 |
| C-C | [CH2]SC + O=[C]ON=CB(O)O | 83.3 |
| C-H | CS[CH]C(=O)ON=CB(O)O + [H] | 85.4 |
| C-H | [CH2]SCC(=O)ON=CB(O)O + [H] | 94.9 |
| C-B | [CH]=NOC(=O)CSC + O[B]O | 112.5 |
| O-H | CSCC(=O)ON=CB([O])O + [H] | 118.4 |
| B-O | CSCC(=O)ON=C[B]O + [OH] | 151.9 |

## C#CC(C)C(=O)NC(COCO)OC(S)(Cl)n1nnnc1F

| bond | radicals formed | bond dissociation enthalpy (kcal/mol) |
| --- | --- | --- |
| C-S | C#CC(C)C(=O)NC(COCO)O[C](Cl)n1nnnc1F + [SH] | 69.3 |
| C-Cl | C#CC(C)C(=O)NC(COCO)O[C](S)n1nnnc1F + [Cl] | 71.9 |
| C-C | C#C[CH]C(=O)NC(COCO)OC(S)(Cl)n1nnnc1F + [CH3] | 76.1 |
| C-C | C#C[CH]C + O=[C]NC(COCO)OC(S)(Cl)n1nnnc1F | 80.6 |
| C-O | C#CC(C)C(=O)NC([O])COCO + Fc1nnnn1[C](S)Cl | 81.2 |
| C-N | C#CC(C)C(=O)NC(COCO)O[C](S)Cl + FC1=NN=N[N]1 | 81.4 |
| C-H | C#C[C](C)C(=O)NC(COCO)OC(S)(Cl)n1nnnc1F + [H] | 82.3 |
| C-O | C#CC(C)C(=O)N[CH]COCO + [O]C(S)(Cl)n1nnnc1F | 82.7 |
| C-O | C#CC(C)C(=O)NC([CH2])OC(S)(Cl)n1nnnc1F + [O]CO | 86.7 |
| S-H | C#CC(C)C(=O)NC(COCO)OC([S])(Cl)n1nnnc1F + [H] | 89.2 |
| C-O | C#CC(C)C(=O)NC(C[O])OC(S)(Cl)n1nnnc1F + [CH2]O | 90.7 |
| C-C | C#CC(C)C(=O)N[CH]OC(S)(Cl)n1nnnc1F + [CH2]OCO | 91.2 |
| C-H | C#CC(C)C(=O)NC([CH]OCO)OC(S)(Cl)n1nnnc1F + [H] | 96.8 |
| C-H | C#CC(C)C(=O)NC(CO[CH]O)OC(S)(Cl)n1nnnc1F + [H] | 98.7 |
| C-O | C#CC(C)C(=O)NC(CO[CH2])OC(S)(Cl)n1nnnc1F + [OH] | 99.0 |
| C-H | C#CC(C)C(=O)N[C](COCO)OC(S)(Cl)n1nnnc1F + [H] | 102.2 |
| C-H | C#CC([CH2])C(=O)NC(COCO)OC(S)(Cl)n1nnnc1F + [H] | 103.0 |
| C-N | C#CC(C)[C]=O + [NH]C(COCO)OC(S)(Cl)n1nnnc1F | 104.2 |
| C-N | C#CC(C)C([NH])=O + OCOC[CH]OC(S)(Cl)n1nnnc1F | 104.7 |
| O-H | C#CC(C)C(=O)NC(COC[O])OC(S)(Cl)n1nnnc1F + [H] | 106.1 |
| N-H | C#CC(C)C(=O)[N]C(COCO)OC(S)(Cl)n1nnnc1F + [H] | 114.9 |
| C-C | [C]#C + C[CH]C(=O)NC(COCO)OC(S)(Cl)n1nnnc1F | 117.3 |
| C-F | C#CC(C)C(=O)NC(COCO)OC(S)(Cl)n1[c]nnn1 + [F] | 128.7 |
| C-H | [C]#CC(C)C(=O)NC(COCO)OC(S)(Cl)n1nnnc1F + [H] | 133.5 |

## CCOC(=O)COO

| bond | radicals formed | bond dissociation enthalpy (kcal/mol) |
| --- | --- | --- |
| O-O | CCOC(=O)C[O] + [OH] | 47.9 |
| C-O | [CH2]C(=O)OCC + [O]O | 66.0 |
| O-H | CCOC(=O)CO[O] + [H] | 90.4 |
| C-C | [CH3] + [CH2]OC(=O)COO | 91.0 |
| C-O | [CH2]C + [O]C(=O)COO | 92.8 |
| C-H | C[CH]OC(=O)COO + [H] | 98.3 |
| C-O | CC[O] + O=[C]COO | 101.1 |
| C-H | [CH2]COC(=O)COO + [H] | 103.0 |

## C#Cc1nc(C(C)C)cs1

| bond | radicals formed | bond dissociation enthalpy (kcal/mol) |
| --- | --- | --- |
| C-C | C#Cc1nc([CH]C)cs1 + [CH3] | 77.9 |
| C-H | C#Cc1nc([C](C)C)cs1 + [H] | 86.5 |
| C-H | C#Cc1nc(C([CH2])C)cs1 + [H] | 102.1 |
| C-C | C#Cc1n[c]cs1 + C[CH]C | 105.3 |
| C-H | C#Cc1nc(C(C)C)[c]s1 + [H] | 118.2 |
| C-C | [C]#C + CC(C)c1cs[c]n1 | 136.5 |

## NC(=O)N1CCN(N)CC1

| bond | radicals formed | bond dissociation enthalpy (kcal/mol) |
| --- | --- | --- |
| N-N | NC(=O)N1CC[N]CC1 + [NH2] | 64.0 |
| N-H | [NH]N1CCN(C(N)=O)CC1 + [H] | 82.1 |
| C-N | N[C]=O + NN1CC[N]CC1 | 89.7 |
| C-H | NC(=O)N1C[CH]N(N)CC1 + [H] | 94.0 |
| C-H | NC(=O)N1[CH]CN(N)CC1 + [H] | 94.7 |
| C-N | [NH2] + NN1CCN([C]=O)CC1 | 94.7 |
| N-H | [NH]C(=O)N1CCN(N)CC1 + [H] | 106.6 |